**Conformers (calculated, gas phase, atoms numbered as in the SMILES, hydrogens last, ±0.4 kJ/mol)**

**CS[C@@]1(S(C)(=O)=O)CC[C@@H](S(C)(=O)=O)C1**

conformer	shape	relative energy (kJ/mol)
1	C1-S2-C3-S4 74°; S2-C3-S4-C5 58°; C9-C10-S11-C12 -177°	0.00
2	C1-S2-C3-S4 76°; S2-C3-S4-C5 53°; C9-C10-S11-C12 -68°	3.69
3	C1-S2-C3-S4 -64°; S2-C3-S4-C5 -51°; C9-C10-S11-C12 -68°	4.92
4	C1-S2-C3-S4 -75°; S2-C3-S4-C5 -47°; C9-C10-S11-C12 -179°	5.20
5	C1-S2-C3-S4 -75°; S2-C3-S4-C5 -57°; C9-C10-S11-C12 58°	5.84

**CS[C@@]1(S(C)(=O)=O)CC[C@H](S(C)(=O)=O)C1**

conformer	shape	relative energy (kJ/mol)
1	C1-S2-C3-S4 -75°; S2-C3-S4-C5 -58°; C9-C10-S11-C12 -56°	0.00
2	C1-S2-C3-S4 76°; S2-C3-S4-C5 59°; C9-C10-S11-C12 -177°	3.67
3	C1-S2-C3-S4 77°; S2-C3-S4-C5 58°; C9-C10-S11-C12 65°	4.79
4	C1-S2-C3-S4 68°; S2-C3-S4-C5 52°; C9-C10-S11-C12 -60°	6.07
5	C1-S2-C3-S4 65°; S2-C3-S4-C5 166°; C9-C10-S11-C12 177°	12.49

**CC(C)(CNN)[C@@H]1CSC[C@@H]1N**

conformer	shape	relative energy (kJ/mol)
1	C1-C2-C4-N5 -65°; C2-C4-N5-N6 178°; C4-N5-N6-H22 -31°; C1-C2-C7-C8 -72°; C10-C11-N12-H30 65°	0.00
2	C1-C2-C4-N5 174°; C2-C4-N5-N6 -165°; C4-N5-N6-H22 -84°; C1-C2-C7-C8 -65°; C10-C11-N12-H30 74°	6.56
3	C1-C2-C4-N5 -64°; C2-C4-N5-N6 -177°; C4-N5-N6-H22 160°; C1-C2-C7-C8 40°; C10-C11-N12-H30 67°	8.98
4	C1-C2-C4-N5 60°; C2-C4-N5-N6 -172°; C4-N5-N6-H22 158°; C1-C2-C7-C8 49°; C10-C11-N12-H30 62°	11.61
5	C1-C2-C4-N5 -64°; C2-C4-N5-N6 173°; C4-N5-N6-H22 83°; C1-C2-C7-C8 45°; C10-C11-N12-H30 -178°	14.62

**CC(C)(CNN)[C@@H]1CSC[C@H]1N**

conformer	shape	relative energy (kJ/mol)
1	C1-C2-C4-N5 65°; C2-C4-N5-N6 -177°; C4-N5-N6-H22 31°; C1-C2-C7-C8 -161°; C10-C11-N12-H30 -56°	0.00
2	C1-C2-C4-N5 178°; C2-C4-N5-N6 -178°; C4-N5-N6-H22 31°; C1-C2-C7-C8 -155°; C10-C11-N12-H30 58°	2.66
3	C1-C2-C4-N5 173°; C2-C4-N5-N6 -178°; C4-N5-N6-H22 -79°; C1-C2-C7-C8 73°; C10-C11-N12-H30 -47°	2.81
4	C1-C2-C4-N5 -55°; C2-C4-N5-N6 -178°; C4-N5-N6-H22 -85°; C1-C2-C7-C8 -43°; C10-C11-N12-H30 62°	6.67
5	C1-C2-C4-N5 178°; C2-C4-N5-N6 178°; C4-N5-N6-H22 -31°; C1-C2-C7-C8 75°; C10-C11-N12-H30 75°	9.76

**Cc1cccc(N[C@@H](Cc2onnc2O)OC=O)c1**

conformer	shape	relative energy (kJ/mol)
1	C5-C6-N7-C8 -10°; C6-N7-C8-C9 171°; N7-C8-C9-C10 160°; C8-C9-C10-O11 74°; N13-C14-O15-H30 -146°; hydrogen bond O15-H···O18 1.96 Å	0.00
2	C5-C6-N7-C8 -12°; C6-N7-C8-C9 173°; N7-C8-C9-C10 69°; C8-C9-C10-O11 104°; N13-C14-O15-H30 4°	0.39
3	C5-C6-N7-C8 -22°; C6-N7-C8-C9 175°; N7-C8-C9-C10 81°; C8-C9-C10-O11 -71°; N13-C14-O15-H30 150°; hydrogen bond O15-H···O18 1.99 Å	2.57
4	C5-C6-N7-C8 -18°; C6-N7-C8-C9 173°; N7-C8-C9-C10 -180°; C8-C9-C10-O11 -106°; N13-C14-O15-H30 10°	3.26
5	C5-C6-N7-C8 -159°; C6-N7-C8-C9 156°; N7-C8-C9-C10 57°; C8-C9-C10-O11 174°; N13-C14-O15-H30 169°	5.34

**NC(=O)c1ccccc1OC(=O)[C@@H]1CC[C@@H](C(F)(F)F)C1**

conformer	shape	relative energy (kJ/mol)
1	H22-N1-C2-O3 10°; N1-C2-C4-C5 -40°; C8-C9-O10-C11 128°; C9-O10-C11-O12 -9°; O10-C11-C13-C14 -60°	0.00
2	H22-N1-C2-O3 11°; N1-C2-C4-C5 -41°; C8-C9-O10-C11 126°; C9-O10-C11-O12 -8°; O10-C11-C13-C14 -2°	2.12
3	H22-N1-C2-O3 12°; N1-C2-C4-C5 -42°; C8-C9-O10-C11 126°; C9-O10-C11-O12 -4°; O10-C11-C13-C14 -75°	4.30